Conformers (computed, isolated molecules, atoms numbered as in the SMILES, hydrogens last, ±0.1 kcal/mol)

**CC(=O)N(C)[C@@]1([Si](C)(C)C)CO[C@H]2CCC[C@@]2(C(N)=O)C1**

conformer: shape | relative energy (kcal/mol)
- 1: C1-C2-N4-C5 -4°; C2-N4-C6-Si7 62°; N4-C6-Si7-C8 14°; C16-C17-C18-N19 34°; C17-C18-N19-H46 171° | 0.00
- 2: C1-C2-N4-C5 -4°; C2-N4-C6-Si7 61°; N4-C6-Si7-C8 20°; C16-C17-C18-N19 55°; C17-C18-N19-H46 172° | 1.50
- 3: C1-C2-N4-C5 -9°; C2-N4-C6-Si7 63°; N4-C6-Si7-C8 129°; C16-C17-C18-N19 -49°; C17-C18-N19-H46 175° | 2.04

**CC(=O)N(C)[C@@]1([Si](C)(C)C)CO[C@H]2CCC[C@]2(C(N)=O)C1**

- 1: C1-C2-N4-C5 -9°; C2-N4-C6-Si7 58°; N4-C6-Si7-C8 -106°; C16-C17-C18-N19 -72°; C17-C18-N19-H46 -174°; N4 on C6 axial; Si7 on C6 equatorial; C14 on C13 equatorial; C16 on C17 equatorial; C18 on C17 axial | 0.00
- 2: C1-C2-N4-C5 -23°; C2-N4-C6-Si7 57°; N4-C6-Si7-C8 -106°; C16-C17-C18-N19 111°; C17-C18-N19-H46 24°; N4 on C6 axial; Si7 on C6 equatorial; C14 on C13 equatorial; C16 on C17 equatorial; C18 on C17 axial; hydrogen bond N19-H···O12 2.15 Å | 0.86
- 3: C1-C2-N4-C5 28°; C2-N4-C6-Si7 -61°; N4-C6-Si7-C8 106°; C16-C17-C18-N19 133°; C17-C18-N19-H46 175°; N4 on C6 axial; Si7 on C6 equatorial; C14 on C13 equatorial; C16 on C17 equatorial; C18 on C17 axial; hydrogen bond N19-H···O12 1.99 Å | 3.40

**OC(O)(CCl)CC(F)F**

- 1: H10-O1-C2-O3 -63°; O1-C2-O3-H11 -65°; O1-C2-C4-Cl5 -56°; O1-C2-C6-C7 50°; C2-C6-C7-F8 178° | 0.00
- 2: H10-O1-C2-O3 -77°; O1-C2-O3-H11 71°; O1-C2-C4-Cl5 -60°; O1-C2-C6-C7 171°; C2-C6-C7-F8 70° | 0.30
- 3: H10-O1-C2-O3 -54°; O1-C2-O3-H11 -72°; O1-C2-C4-Cl5 56°; O1-C2-C6-C7 50°; C2-C6-C7-F8 177° | 0.62
- 4: H10-O1-C2-O3 48°; O1-C2-O3-H11 69°; O1-C2-C4-Cl5 -69°; O1-C2-C6-C7 172°; C2-C6-C7-F8 -171° | 0.89
- 5: H10-O1-C2-O3 -73°; O1-C2-O3-H11 70°; O1-C2-C4-Cl5 -62°; O1-C2-C6-C7 59°; C2-C6-C7-F8 160° | 2.25

**Cc1ccc(CN)nc1**

- 1: C4-C5-C6-N7 131°; C5-C6-N7-H17 53° | 0.00
- 2: C4-C5-C6-N7 19°; C5-C6-N7-H17 -170° | 0.42
- 3: C4-C5-C6-N7 62°; C5-C6-N7-H17 -66° | 3.03

**O=C(O)[C@@H]1CCN[C@@H](C(F)(F)F)C1**

- 1: O1-C2-O3-H14 0°; O1-C2-C4-C5 114°; N7-C8-C9-F10 70°; C2 on C4 equatorial; C9 on C8 axial | 0.00
- 2: O1-C2-O3-H14 0°; O1-C2-C4-C5 5°; N7-C8-C9-F10 -170°; C2 on C4 equatorial; C9 on C8 axial | 0.37
- 3: O1-C2-O3-H14 -1°; O1-C2-C4-C5 142°; N7-C8-C9-F10 -57° | 3.53
- 4: O1-C2-O3-H14 0°; O1-C2-C4-C5 20°; N7-C8-C9-F10 -61° | 3.56
- 5: O1-C2-O3-H14 0°; O1-C2-C4-C5 113°; N7-C8-C9-F10 67° | 3.96

**O=Cc1cc(CO)c([C@@H](O)C2CCCCC2)c(C(F)F)c1**

- 1: O1-C2-C3-C4 -180°; C4-C5-C6-O7 112°; C5-C6-O7-H26 -180°; C5-C8-C9-O10 120°; C8-C9-O10-H28 -66°; C9 on C11 equatorial | 0.00
- 2: O1-C2-C3-C4 2°; C4-C5-C6-O7 110°; C5-C6-O7-H26 49°; C5-C8-C9-O10 92°; C8-C9-O10-H28 65°; C9 on C11 equatorial; hydrogen bond O7-H···O10 2.07 Å | 1.90
- 3: O1-C2-C3-C4 179°; C4-C5-C6-O7 114°; C5-C6-O7-H26 -51°; C5-C8-C9-O10 137°; C8-C9-O10-H28 -162°; C9 on C11 equatorial | 3.79
- 4: O1-C2-C3-C4 -1°; C4-C5-C6-O7 115°; C5-C6-O7-H26 -169°; C5-C8-C9-O10 -17°; C8-C9-O10-H28 68°; C9 on C11 equatorial; hydrogen bond O10-H···O7 1.89 Å | 4.56
- 5: O1-C2-C3-C4 -179°; C4-C5-C6-O7 -90°; C5-C6-O7-H26 -67°; C5-C8-C9-O10 -49°; C8-C9-O10-H28 -173°; hydrogen bond O7-H···O10 2.03 Å | 5.70